# Geometry, calculated (gas phase, Å, at the energy minimum)

## NCN(C(=O)Nc1nnon1)[C@@]1([N+](=O)[O-])CNC[C@H]1Cl, C7H11ClN8O4

31
C7H11ClN8O4
C -0.296 -2.216 0.079
H -0.445 2.634 0.495
N 0.251 0.253 0.351
N 1.942 -2.888 -0.605
N 0.412 -0.759 -1.823
C 1.278 1.100 0.932
N -1.234 2.010 0.659
H 2.201 2.881 0.520
C 1.982 -1.528 -0.110
H 1.748 2.039 -0.821
N -4.570 2.785 0.865
N -3.635 1.966 1.029
C 0.633 -3.421 -0.204
O 0.783 0.319 -2.257
C 0.552 -0.976 -0.296
H 0.226 -4.045 -0.994
H -1.232 -2.240 -0.459
N -2.711 3.774 0.118
Cl -0.700 -2.135 1.814
C -2.486 2.575 0.565
H 2.171 0.496 1.057
H 2.740 -0.934 -0.617
O -1.900 0.064 -0.369
N 1.479 2.296 0.121
H 0.735 -4.017 0.700
O -4.046 3.946 0.307
H 0.951 1.414 1.923
O 0.022 -1.694 -2.498
H 2.186 -1.542 0.962
C -1.041 0.722 0.169
H 2.003 -2.881 -1.614

Rotational constants (GHz): 0.592, 0.206, 0.189

## C=C[C@@H](Br)S/C=C/c1ccc([N+](=O)[O-])cc1, C11H10BrNO2S

26
C11H10BrNO2S
O -3.867 3.665 -2.702
C -1.847 3.111 -1.745
C 1.221 -3.218 1.384
H 3.193 -4.877 0.536
H -2.025 0.255 0.022
S 1.434 -1.550 2.015
H 1.912 -4.162 3.238
H -0.537 -1.164 0.673
C 3.025 -4.894 1.604
C -0.247 1.456 -0.201
H 3.646 -5.547 2.198
C -1.594 1.139 -0.425
C 0.646 0.605 0.586
H -0.138 4.374 -1.970
H 1.300 2.895 -0.579
C -0.525 3.467 -1.534
H 1.441 -3.258 0.322
H 1.596 1.043 0.870
N -2.696 3.986 -2.558
Br -0.650 -3.836 1.518
H -3.436 1.730 -1.377
C -2.397 1.959 -1.199
C 2.084 -4.140 2.169
C 0.378 -0.656 0.955
C 0.266 2.634 -0.757
O -2.182 4.983 -3.044

Rotational constants (GHz): 0.954, 0.114, 0.104

## CN(c1nccnn1)[C@@H]1CCC[C@@H]2CCS[C@@H]2C1, C13H20N4S

38
C13H20N4S
H -2.940 0.943 0.962
C 0.247 0.217 -3.001
N 0.031 -2.406 -3.438
S 2.212 2.614 1.598
C -0.146 -3.698 -3.631
C 1.388 1.008 1.253
H 0.542 1.913 -0.498
C -1.925 0.546 1.022
H -0.878 2.429 1.290
N -0.267 -2.830 -1.094
N 0.247 -0.712 -1.882
C -1.061 1.503 1.843
C 0.814 1.508 3.565
H 0.191 -1.019 0.142
H 0.949 -0.109 -3.761
C 0.006 -0.186 -0.533
H -0.517 -5.631 -2.709
C 1.358 2.877 3.182
C 0.980 0.953 -0.216
H -0.740 0.294 -3.464
C -0.004 -2.019 -2.144
H 2.067 3.264 3.909
C 0.262 0.875 2.289
H 1.886 0.833 -0.812
H 0.083 -0.189 2.471
H -2.087 -0.528 -0.819
C -0.369 -4.571 -2.571
H -1.996 -0.400 1.567
H -0.122 -4.052 -4.655
H 2.120 0.221 1.443
H -1.625 1.784 2.736
H -1.594 1.149 -1.020
C -1.453 0.258 -0.401
H 0.545 1.196 -2.639
H 1.630 0.895 3.950
H 0.556 3.603 3.050
N -0.441 -4.119 -1.323
H 0.050 1.582 4.340

Rotational constants (GHz): 0.897, 0.189, 0.180

## CN(c1nccnn1)[C@@H]1CCC[C@H]2CCS[C@H]2C1, C13H20N4S

38
C13H20N4S
H -0.230 2.002 -0.777
C 0.291 -2.506 -1.210
C -0.762 -2.395 -3.190
C -0.410 2.359 1.358
H 0.508 3.477 -0.193
H -1.309 -1.829 -3.933
C 0.364 2.419 0.040
H -1.130 1.030 2.858
C -1.686 3.198 1.302
H -0.364 -0.229 -0.447
C 1.729 1.731 0.109
H 0.947 -0.035 2.258
H -3.720 2.717 0.670
C -0.456 -3.740 -3.387
N -0.385 -1.752 -2.104
C -2.695 2.424 0.459
C 1.717 0.250 -0.273
H 2.123 1.849 1.122
H 2.506 -2.900 0.331
C -0.885 0.968 1.796
N 0.259 -4.412 -2.492
H 1.748 -2.096 1.720
H -0.760 -4.282 -4.269
H 0.250 2.750 2.140
H -2.083 3.323 2.310
S -2.469 0.676 0.914
N 0.650 -3.799 -1.388
C 1.559 -2.688 0.830
H -1.499 4.189 0.886
H -0.429 -1.099 2.037
N 0.654 -1.945 -0.033
H 1.117 -3.637 1.118
H 2.433 2.245 -0.546
H -2.508 2.550 -0.606
C 0.473 -0.510 0.185
H 2.606 -0.235 0.137
C 0.069 -0.217 1.631
H 1.775 0.148 -1.360

Rotational constants (GHz): 0.722, 0.235, 0.214

## C#C[C@H]1C=C[C@@H](CC(C)=O)C=C1, C11H12O

24
C11H12O
C 0.722 1.596 -0.521
C 1.375 1.879 0.604
C -2.911 -1.698 -1.677
H 2.149 -1.372 1.579
H -3.578 -0.851 -1.838
H -3.075 -2.047 -0.657
H -1.517 -0.006 -0.103
C 1.078 -0.835 -0.140
C 1.732 -0.567 0.988
C -1.071 -0.010 -1.101
H -3.140 -2.498 -2.375
H 1.519 2.908 0.907
C 0.442 0.208 -1.011
H 0.836 0.096 -2.026
C -1.472 -1.279 -1.824
H 0.518 1.168 4.953
H 3.027 0.998 1.603
C 1.393 0.961 2.872
C 1.947 0.827 1.517
C 0.928 1.072 3.978
H -1.539 0.819 -1.643
O -0.683 -1.916 -2.487
H 0.977 -1.862 -0.467
H 0.342 2.411 -1.127

Rotational constants (GHz): 1.921, 0.479, 0.461

## CN(c1nncs1)[C@@H]1C[C@@H](CCO)NS1, C8H14N4OS2

29
C8H14N4OS2
H -0.765 1.513 0.536
C -2.584 -0.488 -1.365
H 1.730 0.182 3.050
C 1.661 0.039 0.236
S -3.910 0.546 -1.813
O 1.880 2.049 2.334
H -5.387 -0.732 -3.333
N -1.613 -0.105 -0.476
H 3.357 0.840 3.153
N -2.623 -1.669 -1.922
N 2.053 -0.607 -1.016
H 3.654 0.638 0.717
H 1.354 1.054 -0.018
H -0.914 -2.022 -0.340
H 3.192 -0.911 1.411
C -0.490 -1.025 -0.392
H 2.484 -1.501 -0.800
C 0.452 -0.737 0.774
H -0.838 1.720 -1.227
S 0.603 -0.929 -1.890
N -3.731 -1.840 -2.711
H -0.074 -0.214 1.572
H -2.306 1.842 -0.231
C -1.359 1.322 -0.353
H 2.542 2.639 1.967
C -4.480 -0.787 -2.753
H 0.807 -1.689 1.176
C 2.473 0.771 2.515
C 2.833 0.101 1.198

Rotational constants (GHz): 1.104, 0.251, 0.220